**Isomers (computed, gas phase, 298.15 K, from a machine-learned potential, ±1.2 kJ/mol)**

**C8H16O2S**

| isomer | ΔH relative to the lowest isomer listed (kJ/mol) |
| --- | --- |
| CC(C)C[C@H](CC=O)[S@](C)=O | 0.2 |
| CC(C)C[C@H](CC=O)[S@@](C)=O | 0.0 |

**C16H19FN4O**

| isomer | ΔH relative to the lowest isomer listed (kJ/mol) |
| --- | --- |
| O[C@H](C[C@H](F)[C@H]1CCNC1)[C@@H]1Cc2c1cnc1cncnc21 | 4.9 |
| O[C@H](C[C@H](F)[C@H]1CCNC1)[C@H]1Cc2c1cnc1cncnc21 | 0.0 |
| O[C@H](C[C@H](F)[C@@H]1CCNC1)[C@H]1Cc2c1cnc1cncnc21 | 4.9 |
| O[C@H](C[C@@H](F)[C@H]1CCNC1)[C@H]1Cc2c1cnc1cncnc21 | 6.4 |

**C15H25ClO2S**

| isomer | ΔH relative to the lowest isomer listed (kJ/mol) |
| --- | --- |
| CS(=O)(=O)[C@]12CCC[C@H]3CC[C@@H](Cl)C[C@@H]3C[C@H]1CC2 | 6.6 |
| CS(=O)(=O)[C@]12CCC[C@H]3CC[C@H](Cl)C[C@@H]3C[C@H]1CC2 | 0.0 |
| CS(=O)(=O)[C@]12CCC[C@H]3CC[C@H](Cl)C[C@@H]3C[C@@H]1CC2 | 12.7 |
| CS(=O)(=O)[C@]12CCC[C@H]3CC[C@H](Cl)C[C@H]3C[C@@H]1CC2 | 16.6 |

**C5H8O3S**

| isomer | ΔH relative to the lowest isomer listed (kJ/mol) |
| --- | --- |
| CS/C(O)=C/C(=O)CO | 0.0 |
| CS/C(O)=C\C(=O)CO | 50.5 |

**C13H18BrClF3N3O2**

| isomer | ΔH relative to the lowest isomer listed (kJ/mol) |
| --- | --- |
| CN(c1cnoc1C(F)(F)F)[C@H]1[C@H](Br)CC[C@]1(Cl)[C@@H](N)CCO | 0.8 |
| CN(c1cnoc1C(F)(F)F)[C@H]1[C@@H](Br)CC[C@]1(Cl)[C@H](N)CCO | 12.3 |
| CN(c1cnoc1C(F)(F)F)[C@H]1[C@H](Br)CC[C@@]1(Cl)[C@H](N)CCO | 5.5 |
| CN(c1cnoc1C(F)(F)F)[C@H]1[C@H](Br)CC[C@]1(Cl)[C@H](N)CCO | 0.0 |

**C10H15FN2O3**

| isomer | ΔH relative to the lowest isomer listed (kJ/mol) |
| --- | --- |
| O=CCC(=O)[C@]12CCCN[C@@]1(F)CNCO2 | 0.6 |
| O=CCC(=O)[C@]12CCCN[C@]1(F)CNCO2 | 0.0 |